# Isomers, computed (isolated molecules, 298.15 K)

## C11H11NO2 (±0.03 eV)

isomer	enthalpy above the lowest of these (eV)
CC(=O)Oc1cccc2cc(C)[nH]c12	0.068
COC(=O)[C@@H]1[C@H]2[C@H](c3ccncc3)[C@@H]12	2.752
O=C(O)C/N=C/C=C/c1ccccc1	1.005
N#Cc1ccc(C[C@H](O)[C@H]2CO2)cc1	2.065
COC(=O)c1cc2cccc(C)c2[nH]1	0.000

## C7H6FN (±0.018 eV)

isomer	enthalpy above the lowest of these (eV)
C=Cc1ccnc(F)c1	0.000
C=Cc1cc(F)ccn1	0.129
C=Cc1cccnc1F	0.028
C=Cc1ncccc1F	0.221

## C8H7F3O (±0.01 eV)

isomer	enthalpy above the lowest of these (eV)
FC(F)(F)/C=C/Cc1ccco1	0.000
FC(F)(F)/C=C\Cc1ccco1	0.110

## C12H15NO4 (±0.012 eV)

isomer	enthalpy above the lowest of these (eV)
CO[C@]1(C(=O)c2cnccc2O)CC[C@@H](O)C1	0.043
CO[C@]1(C(=O)c2cnccc2O)CC[C@H](O)C1	0.000